Conformers (calculated, gas phase, atoms numbered as in the SMILES, hydrogens last, ±0.1 kcal/mol):

CNc1cc(C(=O)Nc2cnccn2)cnn1:

{"conformer": "1", "shape": "C1-N2-C3-C4 14°; C4-C5-C6-O7 -19°; C5-C6-N8-C9 -179°; C6-N8-C9-C10 -6°", "energy_above_the_lowest_kcal_per_mol": 0.00}
{"conformer": "2", "shape": "C1-N2-C3-C4 170°; C4-C5-C6-O7 -18°; C5-C6-N8-C9 -180°; C6-N8-C9-C10 -5°", "energy_above_the_lowest_kcal_per_mol": 0.11}
{"conformer": "3", "shape": "C1-N2-C3-C4 -172°; C4-C5-C6-O7 -18°; C5-C6-N8-C9 -178°; C6-N8-C9-C10 -7°", "energy_above_the_lowest_kcal_per_mol": 0.16}
{"conformer": "4", "shape": "C1-N2-C3-C4 -17°; C4-C5-C6-O7 -155°; C5-C6-N8-C9 -176°; C6-N8-C9-C10 -1°", "energy_above_the_lowest_kcal_per_mol": 1.26}
{"conformer": "5", "shape": "C1-N2-C3-C4 -171°; C4-C5-C6-O7 -154°; C5-C6-N8-C9 -178°; C6-N8-C9-C10 1°", "energy_above_the_lowest_kcal_per_mol": 1.33}

C=CO[C@H](/C=C/CCl)B(O)O:

{"conformer": "1", "shape": "C1-C2-O3-C4 2°; C2-O3-C4-C5 -73°; O3-C4-C5-C6 143°; C5-C6-C7-Cl8 119°; O3-C4-B9-O10 -2°", "energy_above_the_lowest_kcal_per_mol": 0.00}
{"conformer": "2", "shape": "C1-C2-O3-C4 1°; C2-O3-C4-C5 -73°; O3-C4-C5-C6 146°; C5-C6-C7-Cl8 -113°; O3-C4-B9-O10 167°", "energy_above_the_lowest_kcal_per_mol": 1.04}
{"conformer": "3", "shape": "C1-C2-O3-C4 -1°; C2-O3-C4-C5 -168°; O3-C4-C5-C6 138°; C5-C6-C7-Cl8 -115°; O3-C4-B9-O10 -157°", "energy_above_the_lowest_kcal_per_mol": 1.29}
{"conformer": "4", "shape": "C1-C2-O3-C4 3°; C2-O3-C4-C5 -172°; O3-C4-C5-C6 -11°; C5-C6-C7-Cl8 115°; O3-C4-B9-O10 -156°", "energy_above_the_lowest_kcal_per_mol": 5.36}
{"conformer": "5", "shape": "C1-C2-O3-C4 4°; C2-O3-C4-C5 -176°; O3-C4-C5-C6 136°; C5-C6-C7-Cl8 119°; O3-C4-B9-O10 40°", "energy_above_the_lowest_kcal_per_mol": 5.78}

C=CO[C@H](/C=C\CCl)B(O)O:

{"conformer": "1", "shape": "C1-C2-O3-C4 -2°; C2-O3-C4-C5 -167°; O3-C4-C5-C6 157°; C5-C6-C7-Cl8 -123°; O3-C4-B9-O10 -162°", "energy_above_the_lowest_kcal_per_mol": 0.00}
{"conformer": "2", "shape": "C1-C2-O3-C4 167°; C2-O3-C4-C5 -69°; O3-C4-C5-C6 -22°; C5-C6-C7-Cl8 -121°; O3-C4-B9-O10 2°", "energy_above_the_lowest_kcal_per_mol": 1.09}
{"conformer": "3", "shape": "C1-C2-O3-C4 1°; C2-O3-C4-C5 -71°; O3-C4-C5-C6 -60°; C5-C6-C7-Cl8 -128°; O3-C4-B9-O10 161°", "energy_above_the_lowest_kcal_per_mol": 2.64}
{"conformer": "4", "shape": "C1-C2-O3-C4 3°; C2-O3-C4-C5 -175°; O3-C4-C5-C6 155°; C5-C6-C7-Cl8 -122°; O3-C4-B9-O10 -150°", "energy_above_the_lowest_kcal_per_mol": 4.82}
{"conformer": "5", "shape": "C1-C2-O3-C4 3°; C2-O3-C4-C5 -72°; O3-C4-C5-C6 -46°; C5-C6-C7-Cl8 -122°; O3-C4-B9-O10 -158°", "energy_above_the_lowest_kcal_per_mol": 5.38}